Electron affinities of radicals, computed (gas phase, 298.15 K, from a machine-learned potential, ±0.5 kcal/mol):

radical: anion; electron affinity (kcal/mol)
[NH]Cc1cccc(OCC(F)(F)F)c1: [NH-]Cc1cccc(OCC(F)(F)F)c1; 25.9
[CH2]C(=O)OCNC(=O)OCC=O: [CH2-]C(=O)OCNC(=O)OCC=O; 54.3
CC(=O)OC[N]C(=O)OCC=O: CC(=O)OC[N-]C(=O)OCC=O; 80.9
CC(=O)OCNC(=O)O[CH]C=O: CC(=O)OCNC(=O)O[CH-]C=O; 56.2
[NH]C1CCN([N+](=O)[O-])C(=O)C1: [NH-]C1CCN([N+](=O)[O-])C(=O)C1; 41.7
NC1[CH]C(=O)N([N+](=O)[O-])CC1: NC1[CH-]C(=O)N([N+](=O)[O-])CC1; 56.1
[O]C(=O)c1cccc(S(=O)(=O)NCS)c1: O=C([O-])c1cccc(S(=O)(=O)NCS)c1; 94.4
O=C(O)c1cccc(S(=O)(=O)[N]CS)c1: O=C(O)c1cccc(S(=O)(=O)[N-]CS)c1; 82.7
O=C(O)c1cccc(S(=O)(=O)NC[S])c1: O=C(O)c1cccc(S(=O)(=O)NC[S-])c1; 70.8
N[C](C=O)C(=O)NCCO: N[C-](C=O)C(=O)NCCO; 54.2
NC(C=O)C(=O)[N]CCO: NC(C=O)C(=O)[N-]CCO; 80.4
NC(C=O)C(=O)NCC[O]: NC(C=O)C(=O)NCC[O-]; 58.7